## Bonds broken and formed (computed, gas phase, 298.15 K, bond dissociation enthalpies in kcal/mol, ±0.6 kcal/mol)

O=Cc1cccc(NCCO)c1 + Cl → O=Cc1cccc(NCC(O)Cl)c1 + [H][H]: ΔH 9.6 kcal/mol
  broken: C-H in O=Cc1cccc(NCCO)c1 94.4, Cl-H in Cl 103.0
  formed: C-Cl in O=Cc1cccc(NCC(O)Cl)c1 83.7, H-H in [H][H] 104.1